# Electron affinities of radicals (calculated, gas phase, 298.15 K, ±0.5 kcal/mol)

radical,anion,electron affinity (kcal/mol)
C[C](CCC1CC1)S(C)(=O)=O,C[C-](CCC1CC1)S(C)(=O)=O,40.6
[CH2]S(=O)(=O)C(C)CCC1CC1,[CH2-]S(=O)(=O)C(C)CCC1CC1,53.4
CC(C[CH]C=O)C(C)(C)C,CC(C[CH-]C=O)C(C)(C)C,42.3